Calculated reaction energies (gas phase, 298.15 K, ±0.8 kcal/mol)

reaction	type	ΔH (kcal/mol)
O=C(C[N+](=O)[O-])NCC1CC1 + water (O) -> aminomethylcyclopropane (NCC1CC1) + O=C(O)C[N+](=O)[O-]	hydrolysis of the C(=O)-N bond	10.7
O=C(C[N+](=O)[O-])NCCl + 3 hydrogen ([H][H]) -> NCC(=O)NCCl + 2 water (O)	reduction of the nitro group with hydrogen	-109.1
O=C(C[N+](=O)[O-])NCF + 3 hydrogen ([H][H]) -> NCC(=O)NCF + 2 water (O)	reduction of the nitro group with hydrogen	-109.0
O=C(C[N+](=O)[O-])NCS + chlorine (ClCl) -> O=C(NCS)C(Cl)[N+](=O)[O-] + hydrogen chloride (Cl)	chlorination of a saturated carbon	-21.1
O=C(C[N+](=O)[O-])NC[N+](=O)[O-] + 3 hydrogen ([H][H]) -> NCC(=O)NC[N+](=O)[O-] + 2 water (O)	reduction of the nitro group with hydrogen	-109.9
O=C(C[N+](=O)[O-])NCc1ccccc1 + nitric acid (O[N+](=O)[O-]) -> O=C(C[N+](=O)[O-])NCc1cccc([N+](=O)[O-])c1 + water (O)	nitration of the aromatic ring with nitric acid	-30.1
O=C(Cc1ccc(Cl)cc1)NCc1ccco1 + nitric acid (O[N+](=O)[O-]) -> O=C(Cc1ccc(Cl)cc1[N+](=O)[O-])NCc1ccco1 + water (O)	nitration of the aromatic ring with nitric acid	-27.6
O=C(Cc1ccc(F)cc1)NCCCO + chlorine (ClCl) -> O=C(Cc1ccc(F)c(Cl)c1)NCCCO + hydrogen chloride (Cl)	chlorination of the aromatic ring	-25.8
O=C(Cc1ccccc1)NCBr + chlorine (ClCl) -> O=C(NCBr)C(Cl)c1ccccc1 + hydrogen chloride (Cl)	chlorination of a saturated carbon	-26.4
O=C(Cc1ccccc1)NCC(F)(F)F + water (O) -> NCC(F)(F)F + carboxymethylbenzene (O=C(O)Cc1ccccc1)	hydrolysis of the C(=O)-N bond	5.6
O=C(Cc1ccccc1)NCC1CC1 + water (O) -> aminomethylcyclopropane (NCC1CC1) + carboxymethylbenzene (O=C(O)Cc1ccccc1)	hydrolysis of the C(=O)-N bond	8.4
O=C(Cc1ccccc1)NCCO + chlorine (ClCl) -> O=C(Cc1cccc(Cl)c1)NCCO + hydrogen chloride (Cl)	chlorination of the aromatic ring	-28.9